Computed effects of one substituent (gas phase, 298.15 K, from a machine-learned potential, ±0.4 kcal/mol)

**Bond dissociation enthalpy**

substituent	molecule	product	bond dissociation enthalpy (kcal/mol)
fluoro	O=CCCC(=O)F	[CH2]C=O + [CH2]C(=O)F	79.8
methyl	CC(=O)CCC=O	[CH2]C(C)=O + [CH2]C=O	79.0
cyclobutyl	O=CCCC(=O)C1CCC1	[CH2]C=O + [CH2]C(=O)C1CCC1	79.4
4-methoxyphenyl	COc1ccc(C(=O)CCC=O)cc1	[CH2]C(=O)c1ccc(OC)cc1 + [CH2]C=O	78.9
dimethylphosphino	CP(C)C(=O)CCC=O	[CH2]C(=O)P(C)C + [CH2]C=O	79.0
propargyl	C#CCC(=O)CCC=O	C#CCC([CH2])=O + [CH2]C=O	78.8
methoxy	COC(=O)CCC=O	[CH2]C(=O)OC + [CH2]C=O	80.4
allyl	C=CCC(=O)CCC=O	[CH2]C(=O)CC=C + [CH2]C=O	79.1
acetoxy	CC(=O)OC(=O)CCC=O	[CH2]C(=O)OC(C)=O + [CH2]C=O	80.4
mercapto	O=CCCC(=O)S	[CH2]C=O + [CH2]C(=O)S	79.0
cyano	N#CC(=O)CCC=O	[CH2]C(=O)C#N + [CH2]C=O	77.4
methoxymethyl	COCC(=O)CCC=O	[CH2]C(=O)COC + [CH2]C=O	78.0
4-cyanophenyl	N#Cc1ccc(C(=O)CCC=O)cc1	[CH2]C(=O)c1ccc(C#N)cc1 + [CH2]C=O	78.7
ethyl	CCC(=O)CCC=O	[CH2]C(=O)CC + [CH2]C=O	79.1
chloro	O=CCCC(=O)Cl	[CH2]C=O + [CH2]C(=O)Cl	79.3
isopropenyl	C=C(C)C(=O)CCC=O	[CH2]C(=O)C(=C)C + [CH2]C=O	78.9
cyanomethyl	N#CCC(=O)CCC=O	[CH2]C(=O)CC#N + [CH2]C=O	78.8
trifluoromethoxy	O=CCCC(=O)OC(F)(F)F	[CH2]C=O + [CH2]C(=O)OC(F)(F)F	80.0
4-fluorophenyl	O=CCCC(=O)c1ccc(F)cc1	[CH2]C=O + [CH2]C(=O)c1ccc(F)cc1	78.9
chloromethyl	O=CCCC(=O)CCl	[CH2]C=O + [CH2]C(=O)CCl	78.7
4-aminophenyl	Nc1ccc(C(=O)CCC=O)cc1	[CH2]C(=O)c1ccc(N)cc1 + [CH2]C=O	79.0
H	O=CCCC=O	[CH2]C=O + [CH2]C=O	77.1
propynyl	CC#CC(=O)CCC=O	[CH2]C(=O)C#CC + [CH2]C=O	78.2
isopropyl	CC(C)C(=O)CCC=O	[CH2]C(=O)C(C)C + [CH2]C=O	79.1
benzyl	O=CCCC(=O)Cc1ccccc1	[CH2]C=O + [CH2]C(=O)Cc1ccccc1	79.1
acetyl	CC(=O)C(=O)CCC=O	[CH2]C(=O)C(C)=O + [CH2]C=O	77.2
fluoromethyl	O=CCCC(=O)CF	[CH2]C=O + [CH2]C(=O)CF	77.9
methylsulfonyl	CS(=O)(=O)C(=O)CCC=O	[CH2]C(=O)S(C)(=O)=O + [CH2]C=O	78.1
2-thienyl	O=CCCC(=O)c1cccs1	[CH2]C=O + [CH2]C(=O)c1cccs1	78.8
dimethylamino	CN(C)C(=O)CCC=O	[CH2]C(=O)N(C)C + [CH2]C=O	81.5
4-nitrophenyl	O=CCCC(=O)c1ccc([N+](=O)[O-])cc1	[CH2]C=O + [CH2]C(=O)c1ccc([N+](=O)[O-])cc1	78.6
trifluoromethyl	O=CCCC(=O)C(F)(F)F	[CH2]C=O + [CH2]C(=O)C(F)(F)F	77.5
dihydroxyboryl	O=CCCC(=O)B(O)O	[CH2]C=O + [CH2]C(=O)B(O)O	74.3
oxiranyl	O=CCCC(=O)C1CO1	[CH2]C=O + [CH2]C(=O)C1CO1	79.1
vinyl	C=CC(=O)CCC=O	[CH2]C(=O)C=C + [CH2]C=O	78.8
4-methylphenyl	Cc1ccc(C(=O)CCC=O)cc1	[CH2]C(=O)c1ccc(C)cc1 + [CH2]C=O	78.8
4-chlorophenyl	O=CCCC(=O)c1ccc(Cl)cc1	[CH2]C=O + [CH2]C(=O)c1ccc(Cl)cc1	78.8
carboxymethyl	O=CCCC(=O)CC(=O)O	[CH2]C=O + [CH2]C(=O)CC(=O)O	79.4
methylsulfinyl	CS(=O)C(=O)CCC=O	[CH2]C(=O)S(C)=O + [CH2]C=O	78.7
phenoxy	O=CCCC(=O)Oc1ccccc1	[CH2]C=O + [CH2]C(=O)Oc1ccccc1	80.8

**Deprotonation enthalpy**

substituent	molecule	product	deprotonation enthalpy (kcal/mol)
phenoxy	CSC(=O)COc1ccccc1	CSC(=O)[CH-]Oc1ccccc1	354.1
4-aminophenyl	CSC(=O)Cc1ccc(N)cc1	CSC(=O)[CH-]c1ccc(N)cc1	349.4
H	CSC(C)=O	[CH2-]C(=O)SC	362.9
dihydroxyboryl	CSC(=O)CB(O)O	CSC(=O)[CH-]B(O)O	343.3
carboxymethyl	CSC(=O)CCC(=O)O	CSC(=O)[CH-]CC(=O)O	341.9
carboxy	CSC(=O)CC(=O)O	CSC(=O)[CH-]C(=O)O	329.0
2-oxopropyl	CSC(=O)CCC(C)=O	CSC(=O)[CH-]CC(C)=O	352.9
cyclobutyl	CSC(=O)CC1CCC1	CSC(=O)[CH-]C1CCC1	359.5
acetoxy	CSC(=O)COC(C)=O	CSC(=O)[CH-]OC(C)=O	354.0
4-chlorophenyl	CSC(=O)Cc1ccc(Cl)cc1	CSC(=O)[CH-]c1ccc(Cl)cc1	341.0
formyl	CSC(=O)CC=O	CSC(=O)[CH-]C=O	332.9
tert-butyl	CSC(=O)CC(C)(C)C	CSC(=O)[CH-]C(C)(C)C	359.9
methylsulfinyl	CSC(=O)CS(C)=O	CSC(=O)[CH-]S(C)=O	342.6
2-furyl	CSC(=O)Cc1ccco1	CSC(=O)[CH-]c1ccco1	345.4
amino	CSC(=O)CN	CSC(=O)[CH-]N	361.2
vinyl	C=CCC(=O)SC	C=C[CH-]C(=O)SC	347.9
methyl	CCC(=O)SC	C[CH-]C(=O)SC	363.0
acetyl	CSC(=O)CC(C)=O	CSC(=O)[CH-]C(C)=O	338.8

**Loss of hydrogen bromide**

substituent	molecule	product	reaction enthalpy (kcal/mol)
H	CC(F)Br	C=CF + Br	18.8
hydroxy	OCC(F)Br	OC=CF + Br	15.1
4-fluorophenyl	Fc1ccc(CC(F)Br)cc1	FC=Cc1ccc(F)cc1 + Br	15.1
nitro	O=[N+]([O-])CC(F)Br	O=[N+]([O-])C=CF + Br	17.9
allyl	C=CCCC(F)Br	C=CCC=CF + Br	17.8
methyl	CCC(F)Br	CC=CF + Br	16.7
carboxy	O=C(O)CC(F)Br	O=C(O)C=CF + Br	15.0